Geometry of CCOc1nc(N(C)[C@@H]2C[C@@H]3CCNC[C@H]3C2)c(S)s1, C14H23N3OS2, computed (isolated molecules, Å, at the energy minimum)

Rotational constants (GHz): 0.459, 0.155, 0.143

43
CCOc1nc(N(C)[C@@H]2C[C@@H]3CCNC[C@H]3C2)c(S)s1
C -3.0469 -3.3984 -0.9978
S 0.4985 2.3844 3.4780
H 2.8034 1.2882 -0.6764
C -0.3358 -2.5067 -0.7405
H 1.7970 -2.0366 -0.8762
H -1.4086 0.5791 0.0143
H -0.8726 -3.3627 -2.6269
H -3.9070 -3.9386 -0.6037
N -1.9028 -4.3070 -1.0051
H 3.5852 0.5346 0.7317
C 1.1441 1.0770 1.3945
S 1.3545 -0.5333 3.6690
H 3.1999 -0.4422 -0.6898
N 0.8091 2.3385 0.9112
H 1.3902 5.8401 -0.9108
C -0.7077 -3.7021 -1.5905
C 0.8325 -1.6300 -1.1763
H 0.8368 -1.5261 -2.2640
C -1.4892 -1.5132 -0.6787
C 1.0429 0.9141 2.7402
C -2.7449 -2.1717 -0.1413
H 1.6239 -1.2323 2.5532
H -0.1566 -2.8657 0.2788
C 2.8597 0.3802 -0.0647
H 1.8551 6.0640 0.7798
H -3.3048 -3.0558 -2.0129
H 0.0875 -4.4485 -1.6050
H -3.5961 -1.4884 -0.1633
H -0.3654 4.1989 -0.2016
C 0.5594 -0.2545 -0.5084
H -1.6903 -1.1835 -1.7080
H -0.6175 5.7818 0.5657
H -2.5863 -2.4815 0.8946
H 2.0985 4.4950 -0.0105
C 0.4562 3.0984 1.8903
C 0.0534 4.9313 0.4860
O 0.0558 4.3667 1.8127
H -0.7908 -0.6270 1.1456
C -0.8605 -0.3592 0.0873
C 1.4401 5.3568 0.0643
N 1.5634 0.0457 0.5260
H -2.1429 -5.1507 -1.5066
H 0.5795 0.5412 -1.2640